**Heats of reaction, computed (gas phase, 298.15 K, machine-learned potential, ±0.03 eV)**

{"reaction": "NCC#CCC(F)(F)F + chlorine (ClCl) ⇌ NC(Cl)C#CCC(F)(F)F + hydrogen chloride (Cl)", "type": "chlorination of a saturated carbon", "reaction_enthalpy_ev": -1.328, "gibbs_energy_of_reaction_ev": -1.283}
{"reaction": "NCC#CCC(F)(F)F + chlorine (ClCl) ⇌ NCC#CC(Cl)C(F)(F)F + hydrogen chloride (Cl)", "type": "chlorination of a saturated carbon", "reaction_enthalpy_ev": -0.949, "gibbs_energy_of_reaction_ev": -0.918}
{"reaction": "NCC#CCC(F)(F)F + methane (C) ⇌ CC#CCN + CC(F)(F)F", "type": "exchange of groups with methane", "reaction_enthalpy_ev": -0.055, "gibbs_energy_of_reaction_ev": -0.131}
{"reaction": "NCC#CCC(F)(F)F + hydrogen ([H][H]) ⇌ NCC=CCC(F)(F)F", "type": "hydrogenation of the C#C bond to C=C", "reaction_enthalpy_ev": -1.802, "gibbs_energy_of_reaction_ev": -1.392}
{"reaction": "NCC#CCC(F)(F)F + methane (C) ⇌ C#CCC(F)(F)F + ethylamine (CCN)", "type": "exchange of groups with methane", "reaction_enthalpy_ev": 0.259, "gibbs_energy_of_reaction_ev": 0.203}